**Effects of one substituent (calculated, isolated molecules, 298.15 K, from a machine-learned potential, ±0.5 kcal/mol)**

Bond dissociation enthalpy

| substituent | molecule | product | bond dissociation enthalpy (kcal/mol) |
| --- | --- | --- | --- |
| fluoro | NCOC(=O)C(N)F | N[CH]OC(=O)C(N)F + [H] | 97.1 |
| formyl | NCOC(=O)C(N)C=O | N[CH]OC(=O)C(N)C=O + [H] | 97.3 |
| hydroxy | NCOC(=O)C(N)O | N[CH]OC(=O)C(N)O + [H] | 97.3 |
| trifluoromethyl | NCOC(=O)C(N)C(F)(F)F | N[CH]OC(=O)C(N)C(F)(F)F + [H] | 97.4 |
| acetamido | CC(=O)NC(N)C(=O)OCN | CC(=O)NC(N)C(=O)O[CH]N + [H] | 97.4 |
| ethyl | CCC(N)C(=O)OCN | CCC(N)C(=O)O[CH]N + [H] | 98.0 |
| carbamoyl | NCOC(=O)C(N)C(N)=O | N[CH]OC(=O)C(N)C(N)=O + [H] | 98.1 |
| acetyl | CC(=O)C(N)C(=O)OCN | CC(=O)C(N)C(=O)O[CH]N + [H] | 98.5 |
| bromo | NCOC(=O)C(N)Br | N[CH]OC(=O)C(N)Br + [H] | 98.7 |
| methylsulfonyl | CS(=O)(=O)C(N)C(=O)OCN | CS(=O)(=O)C(N)C(=O)O[CH]N + [H] | 99.0 |
| tert-butyl | CC(C)(C)C(N)C(=O)OCN | CC(C)(C)C(N)C(=O)O[CH]N + [H] | 99.5 |
| phenyl | NCOC(=O)C(N)c1ccccc1 | N[CH]OC(=O)C(N)c1ccccc1 + [H] | 99.9 |

Deprotonation enthalpy

| substituent | molecule | product | deprotonation enthalpy (kcal/mol) |
| --- | --- | --- | --- |
| cyano | N#CC(N)C(=O)OCCN | N#CC([NH-])C(=O)OCCN | 365.9 |
| formyl | NCCOC(=O)C(N)C=O | [NH-]C(C=O)C(=O)OCCN | 370.3 |
| hydroxy | NCCOC(=O)C(N)O | [NH-]C(O)C(=O)OCCN | 372.1 |
| methoxycarbonyl | COC(=O)C(N)C(=O)OCCN | COC(=O)C([NH-])C(=O)OCCN | 372.6 |
| acetyl | CC(=O)C(N)C(=O)OCCN | CC(=O)C([NH-])C(=O)OCCN | 376.6 |
| ethyl | CCC(N)C(=O)OCCN | CCC([NH-])C(=O)OCCN | 378.5 |
| phenyl | NCCOC(=O)C(N)c1ccccc1 | [NH-]C(C(=O)OCCN)c1ccccc1 | 379.2 |
| ethynyl | C#CC(N)C(=O)OCCN | C#CC([NH-])C(=O)OCCN | 381.0 |
| benzyl | NCCOC(=O)C(N)Cc1ccccc1 | [NH-]C(Cc1ccccc1)C(=O)OCCN | 381.1 |
| methyl | CC(N)C(=O)OCCN | CC([NH-])C(=O)OCCN | 381.8 |
| isopropyl | CC(C)C(N)C(=O)OCCN | CC(C)C([NH-])C(=O)OCCN | 383.2 |
| cyclopropyl | NCCOC(=O)C(N)C1CC1 | [NH-]C(C(=O)OCCN)C1CC1 | 385.9 |